Bond lengths and angles (computed, isolated molecules, atoms numbered as in the SMILES, hydrogens last)

CC/C=C/c1cccc([Si](C)(C)C)c1:

bond: length (Å)
C1-C2: 1.527
C2-C3: 1.495
C3=C4: 1.337
C4-C5: 1.468
C5:C6: 1.401
C6:C7: 1.386
C7:C8: 1.394
C8:C9: 1.397
C9-Si10: 1.874
Si10-C11: 1.867
Si10-C12: 1.869
Si10-C13: 1.869
C9:C14: 1.401
C14:C5: 1.396

angle: value (degrees)
C1-C2-C3: 112.1
C2-C3-C4: 124.2
C3-C4-C5: 126.7
C4-C5-C6: 122.9
C4-C5-C14: 119.0
C6-C5-C14: 118.1
C5-C6-C7: 120.5
C6-C7-C8: 120.4
C7-C8-C9: 120.8
C8-C9-Si10: 122.3
C8-C9-C14: 117.6
Si10-C9-C14: 120.2
C9-Si10-C11: 109.5
C9-Si10-C12: 109.0

COC[C@](O)(Cc1ccc(C#N)cc1)OC:

bond: length (Å)
C1-O2: 1.410
O2-C3: 1.403
C3-C4: 1.522
C4-O5: 1.407
C4-C6: 1.531
C6-C7: 1.501
C7:C8: 1.396
C8:C9: 1.389
C9:C10: 1.394
C10-C11: 1.434
C11#N12: 1.158
C10:C13: 1.397
C13:C14: 1.385
C4-O15: 1.402
O15-C16: 1.418
C14:C7: 1.397

angle: value (degrees)
C1-O2-C3: 111.3
O2-C3-C4: 109.0
C3-C4-O5: 103.9
C3-C4-C6: 111.1
C3-C4-O15: 113.3
O5-C4-C6: 112.0
O5-C4-O15: 111.4
C6-C4-O15: 105.4
C4-C6-C7: 112.3
C6-C7-C8: 120.2
C6-C7-C14: 121.0
C8-C7-C14: 118.7
C7-C8-C9: 121.1
C8-C9-C10: 119.5

COCCSSCc1ccc(N)cc1:

bond: length (Å)
C1-O2: 1.408
O2-C3: 1.412
C3-C4: 1.510
C4-S5: 1.814
S5-S6: 2.031
S6-C7: 1.833
C7-C8: 1.493
C8:C9: 1.392
C9:C10: 1.390
C10:C11: 1.394
C11-N12: 1.396
C11:C13: 1.399
C13:C14: 1.385
C14:C8: 1.396

angle: value (degrees)
C1-O2-C3: 111.3
O2-C3-C4: 107.7
C3-C4-S5: 112.4
C4-S5-S6: 104.4
S5-S6-C7: 103.1
S6-C7-C8: 112.9
C7-C8-C9: 120.8
C7-C8-C14: 120.9
C9-C8-C14: 118.2
C8-C9-C10: 121.1
C9-C10-C11: 120.4
C10-C11-N12: 120.9
C10-C11-C13: 118.7
N12-C11-C13: 120.4

CSc1csnn1:

bond: length (Å)
C1-S2: 1.801
S2-C3: 1.747
C3:C4: 1.375
C4:S5: 1.682
S5:N6: 1.671
N6:N7: 1.292
N7:C3: 1.367

angle: value (degrees)
C1-S2-C3: 100.2
S2-C3-C4: 124.9
S2-C3-N7: 121.4
C4-C3-N7: 113.6
C3-C4-S5: 107.6
C4-S5-N6: 93.4
S5-N6-N7: 111.5
N6-N7-C3: 113.8

NNc1nccc(OC(=O)c2ccc3ccccc3c2)n1:

bond: length (Å)
N1-N2: 1.402
N2-C3: 1.363
C3:N4: 1.332
N4:C5: 1.338
C5:C6: 1.380
C6:C7: 1.393
C7-O8: 1.375
O8-C9: 1.367
C9=O10: 1.200
C9-C11: 1.480
C11:C12: 1.417
C12:C13: 1.367
C13:C14: 1.419
C14:C15: 1.416
C15:C16: 1.371
C16:C17: 1.413
C17:C18: 1.370
C18:C19: 1.417
C19:C20: 1.415
C7:N21: 1.309
N21:C3: 1.346
C20:C11: 1.375
C19:C14: 1.419

angle: value (degrees)
N1-N2-C3: 121.7
N2-C3-N4: 118.2
N2-C3-N21: 115.0
N4-C3-N21: 126.9
C3-N4-C5: 115.0
N4-C5-C6: 123.8
C5-C6-C7: 114.8
C6-C7-O8: 122.4
C6-C7-N21: 124.0
O8-C7-N21: 113.5
C7-O8-C9: 119.5
O8-C9-O10: 123.7
O8-C9-C11: 111.3
O10-C9-C11: 124.9

CC(=O)N[C@@H]1NC[C@H](B(O/C=N/O)OC(N)=O)CN1:

bond: length (Å)
C1-C2: 1.506
C2=O3: 1.216
C2-N4: 1.373
N4-C5: 1.435
C5-N6: 1.458
N6-C7: 1.465
C7-C8: 1.528
C8-B9: 1.574
B9-O10: 1.360
O10-C11: 1.353
C11=N12: 1.267
N12-O13: 1.404
B9-O14: 1.392
O14-C15: 1.365
C15-N16: 1.352
C15=O17: 1.202
C8-C18: 1.530
C18-N19: 1.464
N19-C5: 1.449

angle: value (degrees)
C1-C2-O3: 122.8
C1-C2-N4: 116.5
O3-C2-N4: 120.6
C2-N4-C5: 125.5
N4-C5-N6: 106.5
N4-C5-N19: 111.6
N6-C5-N19: 111.7
C5-N6-C7: 111.1
N6-C7-C8: 107.7
C7-C8-B9: 109.6
C7-C8-C18: 108.1
B9-C8-C18: 114.0
C8-B9-O10: 117.0
C8-B9-O14: 119.5